Bond lengths and angles, calculated (gas phase, atoms numbered as in the SMILES, hydrogens last)

C[Si](C)(C)/C(=C\OC(F)(F)F)C1CC1:

| bond | length (Å) |
| --- | --- |
| C1-Si2 | 1.866 |
| Si2-C3 | 1.866 |
| Si2-C4 | 1.867 |
| Si2-C5 | 1.887 |
| C5=C6 | 1.330 |
| C6-O7 | 1.397 |
| O7-C8 | 1.343 |
| C8-F9 | 1.335 |
| C8-F10 | 1.319 |
| C8-F11 | 1.335 |
| C5-C12 | 1.492 |
| C12-C13 | 1.503 |
| C13-C14 | 1.505 |
| C14-C12 | 1.506 |

| angle | value (degrees) |
| --- | --- |
| C1-Si2-C3 | 110.6 |
| C1-Si2-C4 | 109.6 |
| C1-Si2-C5 | 109.4 |
| C3-Si2-C4 | 109.5 |
| C3-Si2-C5 | 110.1 |
| C4-Si2-C5 | 107.6 |
| Si2-C5-C6 | 122.1 |
| Si2-C5-C12 | 119.4 |
| C6-C5-C12 | 118.5 |
| C5-C6-O7 | 119.6 |
| C6-O7-C8 | 115.8 |
| O7-C8-F9 | 112.4 |
| O7-C8-F10 | 108.1 |
| O7-C8-F11 | 112.4 |

CC(=O)C/C=C/C=C\C=O:

| bond | length (Å) |
| --- | --- |
| C1-C2 | 1.506 |
| C2=O3 | 1.209 |
| C2-C4 | 1.521 |
| C4-C5 | 1.490 |
| C5=C6 | 1.340 |
| C6-C7 | 1.451 |
| C7=C8 | 1.349 |
| C8-C9 | 1.463 |
| C9=O10 | 1.214 |

| angle | value (degrees) |
| --- | --- |
| C1-C2-O3 | 122.3 |
| C1-C2-C4 | 115.9 |
| O3-C2-C4 | 121.7 |
| C2-C4-C5 | 113.1 |
| C4-C5-C6 | 124.0 |
| C5-C6-C7 | 121.6 |
| C6-C7-C8 | 127.3 |
| C7-C8-C9 | 124.8 |
| C8-C9-O10 | 122.9 |

CC(=O)C/C=C\C=C/C=O:

| bond | length (Å) |
| --- | --- |
| C1-C2 | 1.506 |
| C2=O3 | 1.209 |
| C2-C4 | 1.521 |
| C4-C5 | 1.495 |
| C5=C6 | 1.344 |
| C6-C7 | 1.451 |
| C7=C8 | 1.350 |
| C8-C9 | 1.465 |
| C9=O10 | 1.214 |

| angle | value (degrees) |
| --- | --- |
| C1-C2-O3 | 122.1 |
| C1-C2-C4 | 115.7 |
| O3-C2-C4 | 122.1 |
| C2-C4-C5 | 113.1 |
| C4-C5-C6 | 126.2 |
| C5-C6-C7 | 124.4 |
| C6-C7-C8 | 126.7 |
| C7-C8-C9 | 125.0 |
| C8-C9-O10 | 122.6 |

C=CC[C@@H]1NC(=O)[C@H]1Cc1ccccc1:

| bond | length (Å) |
| --- | --- |
| C1=C2 | 1.332 |
| C2-C3 | 1.497 |
| C3-C4 | 1.518 |
| C4-N5 | 1.466 |
| N5-C6 | 1.364 |
| C6=O7 | 1.205 |
| C6-C8 | 1.539 |
| C8-C9 | 1.525 |
| C9-C10 | 1.506 |
| C10:C11 | 1.395 |
| C11:C12 | 1.391 |
| C12:C13 | 1.390 |
| C13:C14 | 1.391 |
| C14:C15 | 1.391 |
| C8-C4 | 1.553 |
| C15:C10 | 1.396 |

| angle | value (degrees) |
| --- | --- |
| C1-C2-C3 | 124.2 |
| C2-C3-C4 | 111.2 |
| C3-C4-N5 | 114.5 |
| C3-C4-C8 | 117.3 |
| N5-C4-C8 | 87.2 |
| C4-N5-C6 | 95.7 |
| N5-C6-O7 | 133.2 |
| N5-C6-C8 | 91.5 |
| O7-C6-C8 | 135.3 |
| C6-C8-C9 | 116.2 |
| C6-C8-C4 | 85.5 |
| C9-C8-C4 | 119.3 |
| C8-C9-C10 | 113.8 |
| C9-C10-C11 | 120.5 |

COc1ccccc1Nc1nccn1CSc1conn1:

| bond | length (Å) |
| --- | --- |
| C1-O2 | 1.417 |
| O2-C3 | 1.367 |
| C3:C4 | 1.383 |
| C4:C5 | 1.397 |
| C5:C6 | 1.384 |
| C6:C7 | 1.395 |
| C7:C8 | 1.388 |
| C8-N9 | 1.402 |
| N9-C10 | 1.371 |
| C10:N11 | 1.310 |
| N11:C12 | 1.385 |
| C12:C13 | 1.357 |
| C13:N14 | 1.391 |
| N14-C15 | 1.429 |
| C15-S16 | 1.833 |
| S16-C17 | 1.736 |
| C17:C18 | 1.360 |
| C18:O19 | 1.322 |
| O19:N20 | 1.445 |
| N20:N21 | 1.249 |
| C8:C3 | 1.408 |
| N14:C10 | 1.376 |
| N21:C17 | 1.386 |

| angle | value (degrees) |
| --- | --- |
| C1-O2-C3 | 116.9 |
| O2-C3-C4 | 125.0 |
| O2-C3-C8 | 114.4 |
| C4-C3-C8 | 120.6 |
| C3-C4-C5 | 119.5 |
| C4-C5-C6 | 120.1 |
| C5-C6-C7 | 120.7 |
| C6-C7-C8 | 119.6 |
| C7-C8-N9 | 125.1 |
| C7-C8-C3 | 119.5 |
| N9-C8-C3 | 115.3 |
| C8-N9-C10 | 125.7 |
| N9-C10-N11 | 127.3 |
| N9-C10-N14 | 120.5 |

O=C(Cc1nnon1)c1cn[nH]c1:

| bond | length (Å) |
| --- | --- |
| O1=C2 | 1.213 |
| C2-C3 | 1.525 |
| C3-C4 | 1.480 |
| C4:N5 | 1.382 |
| N5:N6 | 1.253 |
| N6:O7 | 1.392 |
| O7:N8 | 1.355 |
| C2-C9 | 1.463 |
| C9:C10 | 1.415 |
| C10:N11 | 1.324 |
| N11:N12 | 1.349 |
| N12:C13 | 1.340 |
| N8:C4 | 1.297 |
| C13:C9 | 1.384 |

| angle | value (degrees) |
| --- | --- |
| O1-C2-C3 | 121.3 |
| O1-C2-C9 | 122.4 |
| C3-C2-C9 | 116.3 |
| C2-C3-C4 | 111.3 |
| C3-C4-N5 | 123.6 |
| C3-C4-N8 | 125.0 |
| N5-C4-N8 | 111.4 |
| C4-N5-N6 | 107.4 |
| N5-N6-O7 | 108.1 |
| N6-O7-N8 | 108.5 |
| O7-N8-C4 | 104.6 |
| C2-C9-C10 | 130.5 |
| C2-C9-C13 | 125.2 |
| C10-C9-C13 | 104.4 |